Conformers (calculated, gas phase, atoms numbered as in the SMILES, hydrogens last, ±0.1 kcal/mol)

CC(=O)CC[C@@H](CO)[N+](=O)[O-]:

| conformer | shape | relative energy (kcal/mol) |
| --- | --- | --- |
| 1 | C1-C2-C4-C5 -176°; C2-C4-C5-C6 85°; C4-C5-C6-C7 -61°; C5-C6-C7-O8 -64°; C6-C7-O8-H22 82°; hydrogen bond O8-H···O3 1.95 Å | 0.00 |
| 2 | C1-C2-C4-C5 163°; C2-C4-C5-C6 -62°; C4-C5-C6-C7 179°; C5-C6-C7-O8 176°; C6-C7-O8-H22 -78° | 0.05 |
| 3 | C1-C2-C4-C5 162°; C2-C4-C5-C6 -64°; C4-C5-C6-C7 -175°; C5-C6-C7-O8 -177°; C6-C7-O8-H22 -153° | 1.33 |
| 4 | C1-C2-C4-C5 -176°; C2-C4-C5-C6 -173°; C4-C5-C6-C7 -178°; C5-C6-C7-O8 47°; C6-C7-O8-H22 58°; hydrogen bond O8-H···O11 2.13 Å | 1.76 |
| 5 | C1-C2-C4-C5 177°; C2-C4-C5-C6 175°; C4-C5-C6-C7 58°; C5-C6-C7-O8 42°; C6-C7-O8-H22 63°; hydrogen bond O8-H···O10 2.18 Å | 1.83 |

CC(=O)CCO/C=C/c1ccc(C)cc1:

| conformer | shape | relative energy (kcal/mol) |
| --- | --- | --- |
| 1 | C1-C2-C4-C5 -180°; C2-C4-C5-O6 -179°; C4-C5-O6-C7 -179°; C5-O6-C7-C8 -1°; C7-C8-C9-C10 158° | 0.00 |
| 2 | C1-C2-C4-C5 -117°; C2-C4-C5-O6 64°; C4-C5-O6-C7 -177°; C5-O6-C7-C8 -2°; C7-C8-C9-C10 153° | 0.39 |
| 3 | C1-C2-C4-C5 -41°; C2-C4-C5-O6 -58°; C4-C5-O6-C7 177°; C5-O6-C7-C8 1°; C7-C8-C9-C10 -158° | 0.85 |
| 4 | C1-C2-C4-C5 137°; C2-C4-C5-O6 -77°; C4-C5-O6-C7 73°; C5-O6-C7-C8 -147°; C7-C8-C9-C10 159° | 1.02 |

CC(=O)CCO/C=C\c1ccc(C)cc1:

| conformer | shape | relative energy (kcal/mol) |
| --- | --- | --- |
| 1 | C1-C2-C4-C5 114°; C2-C4-C5-O6 -59°; C4-C5-O6-C7 -74°; C5-O6-C7-C8 153°; C7-C8-C9-C10 8° | 0.00 |
| 2 | C1-C2-C4-C5 115°; C2-C4-C5-O6 -59°; C4-C5-O6-C7 -75°; C5-O6-C7-C8 152°; C7-C8-C9-C10 10° | 0.00 |
| 3 | C1-C2-C4-C5 -113°; C2-C4-C5-O6 59°; C4-C5-O6-C7 75°; C5-O6-C7-C8 -155°; C7-C8-C9-C10 -7° | 0.01 |
| 4 | C1-C2-C4-C5 119°; C2-C4-C5-O6 -68°; C4-C5-O6-C7 87°; C5-O6-C7-C8 -154°; C7-C8-C9-C10 173° | 0.39 |
| 5 | C1-C2-C4-C5 -116°; C2-C4-C5-O6 66°; C4-C5-O6-C7 -171°; C5-O6-C7-C8 -174°; C7-C8-C9-C10 -177° | 0.70 |

C=C[C@H]1CC[C@@H](CC(C)=O)CC1:

| conformer | shape | relative energy (kcal/mol) |
| --- | --- | --- |
| 1 | C1-C2-C3-C4 11°; C5-C6-C7-C8 -169°; C6-C7-C8-C9 -168°; C2 on C3 axial; C7 on C6 equatorial | 0.00 |
| 2 | C1-C2-C3-C4 118°; C5-C6-C7-C8 -68°; C6-C7-C8-C9 164°; C2 on C3 axial; C7 on C6 equatorial | 0.05 |
| 3 | C1-C2-C3-C4 120°; C5-C6-C7-C8 -57°; C6-C7-C8-C9 -73°; C2 on C3 equatorial; C7 on C6 axial | 0.51 |
| 4 | C1-C2-C3-C4 117°; C5-C6-C7-C8 -180°; C6-C7-C8-C9 62°; C2 on C3 axial; C7 on C6 equatorial | 0.77 |
| 5 | C1-C2-C3-C4 -2°; C5-C6-C7-C8 -54°; C6-C7-C8-C9 -66°; C2 on C3 equatorial; C7 on C6 axial | 0.79 |

C=C[C@H]1CC[C@H](CC(C)=O)CC1:

| conformer | shape | relative energy (kcal/mol) |
| --- | --- | --- |
| 1 | C1-C2-C3-C4 118°; C5-C6-C7-C8 167°; C6-C7-C8-C9 165°; C2 on C3 equatorial; C7 on C6 equatorial | 0.00 |
| 2 | C1-C2-C3-C4 -2°; C5-C6-C7-C8 69°; C6-C7-C8-C9 -169°; C2 on C3 equatorial; C7 on C6 equatorial | 0.40 |
| 3 | C1-C2-C3-C4 120°; C5-C6-C7-C8 58°; C6-C7-C8-C9 62°; C2 on C3 equatorial; C7 on C6 equatorial | 0.73 |
| 4 | C1-C2-C3-C4 -1°; C5-C6-C7-C8 180°; C6-C7-C8-C9 -62°; C2 on C3 equatorial; C7 on C6 equatorial | 1.04 |

COC(=O)N(C(=O)[C@@H](C(N)=O)C(=O)O)[C@@]1(N)OC[C@@H](NC(N)=O)S1:

| conformer | shape | relative energy (kcal/mol) |
| --- | --- | --- |
| 1 | C1-O2-C3-O4 4°; O2-C3-N5-C6 -19°; C3-N5-C6-O7 -131°; N5-C6-C8-C9 -106°; C6-C8-C9-N10 -39°; hydrogen bond N10-H···O7 2.11 Å; hydrogen bond O14-H···O11 1.61 Å; hydrogen bond N16-H···O4 2.28 Å; hydrogen bond N20-H···O13 1.99 Å | 0.00 |
| 2 | C1-O2-C3-O4 -2°; O2-C3-N5-C6 148°; C3-N5-C6-O7 158°; N5-C6-C8-C9 -29°; C6-C8-C9-N10 170°; hydrogen bond N10-H···O13 2.17 Å; hydrogen bond O14-H···O4 1.72 Å; hydrogen bond N16-H···O7 2.12 Å; hydrogen bond N20-H···O11 2.17 Å; hydrogen bond N22-H···O11 2.12 Å | 1.67 |
| 3 | C1-O2-C3-O4 -2°; O2-C3-N5-C6 169°; C3-N5-C6-O7 166°; N5-C6-C8-C9 -52°; C6-C8-C9-N10 165°; hydrogen bond N10-H···O13 1.95 Å; hydrogen bond N16-H···O7 2.17 Å | 4.26 |
| 4 | C1-O2-C3-O4 11°; O2-C3-N5-C6 2°; C3-N5-C6-O7 -125°; N5-C6-C8-C9 44°; C6-C8-C9-N10 93°; hydrogen bond N10-H···O23 1.97 Å | 6.23 |
| 5 | C1-O2-C3-O4 1°; O2-C3-N5-C6 7°; C3-N5-C6-O7 -60°; N5-C6-C8-C9 139°; C6-C8-C9-N10 73°; hydrogen bond O14-H···O23 1.81 Å; hydrogen bond N16-H···O4 2.17 Å | 10.02 |